Proton affinities, computed (isolated molecules, 298.15 K, ±0.02 eV)

C=CCC(=S)Cc1ccc(N)cc1:

ion formed,atom,proton affinity (eV)
C=CCC(=[SH+])Cc1ccc(N)cc1,S,9.277
C=CCC(=S)Cc1ccc([NH3+])cc1,N,9.191

C#CCCC=S:

ion formed,atom,proton affinity (eV)
C#CCCC=[SH+],S,8.543

CC(=O)OC1COC(Cl)C1:

ion formed,atom,proton affinity (eV)
CC(=[OH+])OC1COC(Cl)C1,O,8.706
CC(=O)[OH+]C1COC(Cl)C1,O,8.049

O=CC(COC(F)(F)F)C1CCC1:

ion formed,atom,proton affinity (eV)
[OH+]=CC(COC(F)(F)F)C1CCC1,O,8.421

CCCOC(=O)c1cccc(C(F)(F)F)c1:

ion formed,atom,proton affinity (eV)
CCCOC(=[OH+])c1cccc(C(F)(F)F)c1,O,8.646
CCC[OH+]C(=O)c1cccc(C(F)(F)F)c1,O,7.779

CC(=O)NCC(=O)C=CCN(C)C:

ion formed,atom,proton affinity (eV)
CC(=O)NCC(=O)C=CC[NH+](C)C,N,10.547
CC(=[OH+])NCC(=O)C=CCN(C)C,O,9.500

CC(=O)CC(=O)C(=O)CCCl:

ion formed,atom,proton affinity (eV)
CC(=[OH+])CC(=O)C(=O)CCCl,O,8.794